**Deprotonation enthalpies of Oc1ccc2cccc(S)c2c1 (computed, isolated molecules, 298.15 K, ±2 kJ/mol)**

ion formed: atom, deprotonation enthalpy (kJ/mol)
- Oc1ccc2cccc([S-])c2c1: S, 1399
- [O-]c1ccc2cccc(S)c2c1: O, 1421